# Calculated electron affinities of radicals (gas phase, 298.15 K, machine-learned potential, ±0.03 eV)

| radical | anion | electron affinity (eV) |
| --- | --- | --- |
| [CH2]C(=O)C1CCC(=O)CC1 | [CH2-]C(=O)C1CCC(=O)CC1 | 2.249 |
| CC(=O)[C]1CCC(=O)CC1 | CC(=O)[C-]1CCC(=O)CC1 | 1.915 |
| CC(=O)C1C[CH]C(=O)CC1 | CC(=O)C1C[CH-]C(=O)CC1 | 1.836 |
| [CH2]C(=O)C1CCCCC1=O | [CH2-]C(=O)C1CCCCC1=O | 2.120 |
| CC(=O)[C]1CCCCC1=O | CC(=O)[C-]1CCCCC1=O | 2.597 |
| CC(=O)C1CCC[CH]C1=O | CC(=O)C1CCC[CH-]C1=O | 2.007 |
| [CH2]C(=O)NC1CC(Br)CCC1=O | [CH2-]C(=O)NC1CC(Br)CCC1=O | 1.720 |
| CC(=O)[N]C1CC(Br)CCC1=O | CC(=O)[N-]C1CC(Br)CCC1=O | 3.253 |
| CC(=O)N[C]1CC(Br)CCC1=O | CC(=O)N[C-]1CC(Br)CCC1=O | 2.005 |
| CC(=O)NC1CC(Br)C[CH]C1=O | CC(=O)NC1CC(Br)C[CH-]C1=O | 2.492 |
| [CH2]C(=O)NC1CC(C(=O)O)CCC1=O | [CH2-]C(=O)NC1CC(C(=O)O)CCC1=O | 1.728 |
| CC(=O)[N]C1CC(C(=O)O)CCC1=O | CC(=O)[N-]C1CC(C(=O)O)CCC1=O | 3.138 |
| CC(=O)N[C]1CC(C(=O)O)CCC1=O | CC(=O)N[C-]1CC(C(=O)O)CCC1=O | 1.876 |
| CC(=O)NC1C[C](C(=O)O)CCC1=O | CC(=O)NC1C[C-](C(=O)O)CCC1=O | 2.125 |
| CC(=O)NC1CC(C([O])=O)CCC1=O | CC(=O)NC1CC(C(=O)[O-])CCC1=O | 4.035 |
| CC(=O)NC1CC(C(=O)O)C[CH]C1=O | CC(=O)NC1CC(C(=O)O)C[CH-]C1=O | 2.324 |
| [CH2]C(=O)NC1CC(C(C)=O)CCC1=O | [CH2-]C(=O)NC1CC(C(C)=O)CCC1=O | 1.895 |
| CC(=O)[N]C1CC(C(C)=O)CCC1=O | CC(=O)[N-]C1CC(C(C)=O)CCC1=O | 3.134 |
| CC(=O)N[C]1CC(C(C)=O)CCC1=O | CC(=O)N[C-]1CC(C(C)=O)CCC1=O | 1.947 |
| CC(=O)NC1C[C](C(C)=O)CCC1=O | CC(=O)NC1C[C-](C(C)=O)CCC1=O | 2.035 |
| [CH2]C(=O)C1CCC(=O)C(NC(C)=O)C1 | [CH2-]C(=O)C1CCC(=O)C(NC(C)=O)C1 | 2.207 |
| CC(=O)NC1CC(C(C)=O)C[CH]C1=O | CC(=O)NC1CC(C(C)=O)C[CH-]C1=O | 2.242 |